**Enthalpies of isomers (calculated, isolated molecules, 298.15 K)**

**C5H9BO4 (±1.9 kJ/mol)**

| isomer | ΔH relative to the lowest isomer listed (kJ/mol) |
| --- | --- |
| CC(=O)C[C@H]1O[C@@H]1B(O)O | 124 |
| CC(=O)CC(=O)CB(O)O | 0 |

**C6H14BNO2 (±0.8 kJ/mol)**

| isomer | ΔH relative to the lowest isomer listed (kJ/mol) |
| --- | --- |
| C/N=C(\CB(O)O)C(C)C | 14 |
| C/N=C(/CB(O)O)C(C)C | 0 |

**C18H22F2N2O (±1.4 kJ/mol)**

| isomer | ΔH relative to the lowest isomer listed (kJ/mol) |
| --- | --- |
| CC(=O)NCN[C@H]1CC[C@@H](C#Cc2ccccc2)[C@H](C(F)F)C1 | 10 |
| CC(=O)NCN[C@H]1CC[C@H](C#Cc2ccccc2)[C@H](C(F)F)C1 | 10 |
| CC(=O)NCN[C@H]1CC[C@H](C#Cc2ccccc2)[C@@H](C(F)F)C1 | 5 |
| CC(=O)NCN[C@H]1CC[C@@H](C#Cc2ccccc2)[C@@H](C(F)F)C1 | 0 |

**C5H10N5O2P (±1 kJ/mol)**

| isomer | ΔH relative to the lowest isomer listed (kJ/mol) |
| --- | --- |
| COc1nnn([P@](C)C/C=N/O)n1 | 4 |
| COc1nnn([P@](C)C/C=N\O)n1 | 0 |